## Calculated heats of reaction (isolated molecules, 298.15 K, machine-learned potential, ±0.03 eV)

| reaction | type | ΔH (eV) |
| --- | --- | --- |
| O=[N+]([O-])C(F)c1nnns1 + 3 hydrogen, [H][H] = NC(F)c1nnns1 + 2 water, O | reduction of the nitro group with hydrogen | -5.195 |
| O=[N+]([O-])C(O)Cc1cnoc1 + methane, C = CCc1cnoc1 + O=[N+]([O-])CO | exchange of groups with methane | 0.348 |